Calculated positions (Å) and forces (kJ/mol/Å, ±0.9), distorted molecules. Atoms in the order of the SMILES, hydrogens last

C#CCCc1cccc([N+](=O)[O-])c1

Energy above the relaxed shape: 132.7 kJ/mol

atom x y z Fx Fy Fz
C1 3.564 -0.184 0.305 -351.0 -314.8 -175.1
C2 2.671 -0.974 -0.147 709.6 574.1 365.4
C3 1.745 -1.833 -0.631 -331.2 -44.6 -321.3
C4 0.697 -1.016 -1.561 -66.4 -133.9 283.1
C5 -0.105 -0.097 -0.706 157.9 358.7 22.4
C6 0.289 1.334 -0.581 69.6 -391.6 -186.2
C7 -0.399 2.172 0.197 66.1 266.8 75.6
C8 -1.474 1.794 0.959 -192.7 -184.3 -56.3
C9 -1.946 0.484 0.758 178.6 45.2 50.7
N10 -3.093 -0.022 1.516 43.4 529.7 158.4
O11 -3.337 -1.143 1.492 -93.3 -591.9 -83.1
O12 -3.723 0.765 2.246 56.7 54.7 -69.6
C13 -1.154 -0.462 0.063 -242.6 -109.5 1.8
H14 4.345 0.425 0.722 -36.9 -18.7 -20.2
H15 1.236 -2.360 0.128 -82.1 -44.7 87.2
H16 2.143 -2.558 -1.294 72.6 -77.1 -49.6
H17 0.005 -1.731 -1.958 -15.2 -49.2 -53.6
H18 1.168 -0.472 -2.315 99.3 58.3 -116.0
H19 1.166 1.632 -1.156 -30.8 16.0 20.1
H20 -0.037 3.211 0.234 -32.0 -45.7 16.8
H21 -2.075 2.442 1.550 -8.2 51.5 36.9
H22 -1.548 -1.490 0.015 28.7 50.9 12.6

Bond to hydrogen, length, relaxed length, force on H away from its neighbour:
C1–H14 1.075 1.061 -45.3
C3–H15 1.055 1.091 124.7
C3–H16 1.060 1.091 111.0
C4–H17 1.071 1.090 62.5
C4–H18 1.042 1.089 159.2
C6–H19 1.090 1.081 -31.0
C7–H20 1.101 1.080 -53.1
C8–H21 1.063 1.078 56.5
C13–H22 1.102 1.080 -58.3

O=C(COc1ccccc1)/N=C/CCO

Energy above the relaxed shape: 589.9 kJ/mol

atom x y z Fx Fy Fz
O1 -2.004 2.501 -0.737 -264.5 497.9 119.6
C2 -1.704 1.410 -0.969 695.9 190.7 -132.0
C3 -2.442 0.308 -0.874 -882.8 -943.8 130.8
O4 -1.755 -0.988 -0.513 -96.7 246.9 -38.9
C5 -1.128 -0.994 0.732 225.1 -582.9 -686.5
C6 -1.281 -0.151 1.664 -321.1 642.8 509.9
C7 -0.620 -0.165 2.863 364.0 -586.4 -172.1
C8 0.388 -1.298 3.076 -331.1 255.7 -332.2
C9 0.640 -2.176 2.042 -611.5 459.3 -362.7
C10 -0.162 -2.010 0.734 178.4 -24.1 433.2
N11 -0.387 1.167 -1.418 335.5 -12.8 78.3
C12 0.695 1.518 -0.697 -621.1 -100.4 221.9
C13 2.012 1.098 -1.019 -88.2 862.9 -493.6
C14 2.073 0.543 -2.342 216.2 122.5 -394.3
O15 1.501 -0.636 -2.362 -330.4 -580.3 61.9
H16 -3.159 -0.063 -1.786 229.7 126.5 142.8
H17 -3.410 0.371 -0.105 261.4 48.0 -146.5
H18 -2.102 0.644 1.590 126.1 -109.2 -7.0
H19 -0.887 0.417 3.623 -77.1 239.7 278.5
H20 0.942 -1.388 3.910 148.5 1.8 284.7
H21 1.341 -2.842 2.012 381.4 -375.7 31.2
H22 0.015 -2.714 -0.071 -19.0 35.7 -3.0
H23 0.444 1.909 0.380 73.6 -35.9 -183.2
H24 2.491 2.352 -1.213 -63.0 -318.3 86.6
H25 2.548 0.648 -0.365 313.8 -268.6 440.7
H26 3.140 0.408 -2.717 -87.4 -2.6 85.0
H27 1.652 1.066 -3.239 5.2 108.1 122.4
H28 0.526 -0.702 -2.060 239.1 102.5 -75.4

Bond to hydrogen, length, relaxed length, force on H away from its neighbour:
C3–H16 1.218 1.088 -280.7
C3–H17 1.238 1.090 -293.0
C6–H18 1.145 1.081 -165.8
C7–H19 0.994 1.081 374.1
C8–H20 1.005 1.080 317.9
C9–H21 0.967 1.081 534.1
C10–H22 1.084 1.080 -24.1
C12–H23 1.173 1.092 -195.9
C13–H24 1.356 1.096 -328.9
C13–H25 0.958 1.093 602.7
C14–H26 1.139 1.088 -109.6
C14–H27 1.120 1.093 -49.5
O15–H28 1.023 0.963 -256.8